Enthalpies of isomers, computed (gas phase, 298.15 K, ±0.013 eV)

C8H16O3

isomer,ΔH relative to the lowest isomer listed (eV)
COCC[C@H](O)[C@@H](O)C1CC1,0.000
COCC[C@H](O)[C@H](O)C1CC1,0.067

C4H9ClN2O

isomer,ΔH relative to the lowest isomer listed (eV)
NCCC(=O)NCCl,0.000
CN(CN)C(=O)CCl,0.424
N[C@H]1CN(Cl)CCO1,1.773